**Conformers of CC(C)CC(=O)/C=C(/O)C(=O)O, calculated (isolated molecules, atoms numbered as in the SMILES, hydrogens last, from a machine-learned potential, ±0.1 kcal/mol)**

| conformer | shape | ΔE (kcal/mol) |
| --- | --- | --- |
| 1 | C1-C2-C4-C5 -169°; C2-C4-C5-O6 17°; C4-C5-C7-C8 -178°; C7-C8-O9-H23 180°; C7-C8-C10-O11 -180°; hydrogen bond O9-H···O11 1.85 Å; hydrogen bond O12-H···O6 1.51 Å | 0.00 |
| 2 | C1-C2-C4-C5 -62°; C2-C4-C5-O6 106°; C4-C5-C7-C8 176°; C7-C8-O9-H23 179°; C7-C8-C10-O11 -179°; hydrogen bond O9-H···O11 1.85 Å; hydrogen bond O12-H···O6 1.51 Å | 0.05 |
| 3 | C1-C2-C4-C5 174°; C2-C4-C5-O6 -68°; C4-C5-C7-C8 -179°; C7-C8-O9-H23 -180°; C7-C8-C10-O11 180°; hydrogen bond O9-H···O11 1.85 Å; hydrogen bond O12-H···O6 1.50 Å | 0.41 |